**Reaction enthalpies from bond strengths (computed, gas phase, 298.15 K, bond dissociation enthalpies in kJ/mol, ±2 kJ/mol)**

CC(=O)NCCC(C)N + F → CC(=O)NF + CCC(C)N
Broken: N-C in CC(=O)NCCC(C)N 408.5, F-H in F 570.3
Formed: N-F in CC(=O)NF 300.9, C-H in CCC(C)N 421.7
ΔH = 978.8 - 722.6 = 256.2 kJ/mol